**Isomers (calculated, isolated molecules, 298.15 K, machine-learned potential, ±1.2 kJ/mol)**

C10H16O2:

isomer: enthalpy above the lowest of these (kJ/mol)
C#CC[C@@H](O)[C@H](O)CC1CCC1: 0.0
C#CC[C@@H](O)[C@@H](O)CC1CCC1: 1.0

C12H21N3O3:

NN[C@@H]1C[C@@H](/N=C/[C@@H]2CC[C@H](C=O)OC2)C[C@@H]1O: 0.0
NN[C@@H]1C[C@@H](/N=C/[C@H]2CC[C@@H](C=O)OC2)C[C@H]1O: 15.5
NN[C@@H]1C[C@@H](/N=C\[C@@H]2CC[C@@H](C=O)OC2)C[C@@H]1O: 21.6
NN[C@@H]1C[C@@H](/N=C\[C@@H]2CC[C@H](C=O)OC2)C[C@H]1O: 30.1

C14H18N2O4:

COC(=O)c1ccccc1/N=N/[C@@H]1CCC[C@@H](OC)O1: 0.0
COC(=O)c1ccccc1/N=N/[C@@H]1CCC[C@H](OC)O1: 6.4
COC(=O)c1ccccc1/N=N\[C@@H]1CCC[C@H](OC)O1: 40.9

C12H22N2O2S2:

O=S(=O)([C@@H]1CCSC1)[C@H]1NCC[C@@H]2CCCN[C@@H]21: 0.0
O=S(=O)([C@@H]1CCSC1)[C@@H]1NCC[C@@H]2CCCN[C@H]21: 1.5
O=S(=O)([C@@H]1CCSC1)[C@@H]1NCC[C@@H]2CCCN[C@@H]21: 6.6
O=S(=O)([C@@H]1CCSC1)[C@@H]1NCC[C@H]2CCCN[C@@H]21: 17.8